# Calculated bonds broken and formed (gas phase, 298.15 K, bond dissociation enthalpies in kcal/mol, machine-learned potential, ±0.5 kcal/mol)

C=CCC=CCC(N)=O + F (hydrogen fluoride) → NC(=O)CC=CF + C=CC (propene): ΔH 11.8 kcal/mol
  broken: C-C in C=CCC=CCC(N)=O 87.3, F-H in F (hydrogen fluoride) 136.3
  formed: C-F in NC(=O)CC=CF 124.4, C-H in C=CC (propene) 87.4

C=CCC=CCCC + O (water) → CO (methanol) + C=CCC=CCC: ΔH 15.0 kcal/mol
  broken: C-C in C=CCC=CCCC 89.8, O-H in O (water) 118.6
  formed: C-O in CO (methanol) 91.8, C-H in C=CCC=CCC 101.6

C=CCC=CCCN + N (ammonia) → NN (hydrazine) + C=CCC=CCC: ΔH 26.5 kcal/mol
  broken: N-C in C=CCC=CCCN 86.3, N-H in N (ammonia) 107.2
  formed: N-N in NN (hydrazine) 65.4, C-H in C=CCC=CCC 101.6